Conformers (computed, gas phase, atoms numbered as in the SMILES, hydrogens last, machine-learned potential, ±0.4 kJ/mol)

benzylbenzene (c1ccc(Cc2ccccc2)cc1):

conformer	shape	relative energy (kJ/mol)
1	C3-C4-C5-C6 63°; C4-C5-C6-C7 -116°	0.0
2	C3-C4-C5-C6 94°; C4-C5-C6-C7 -84°	1.4

Cc1ccc(CC(=O)O)o1:

conformer	shape	relative energy (kJ/mol)
1	C4-C5-C6-C7 -107°; C5-C6-C7-O8 10°; C6-C7-O9-H18 -179°	0.0
2	C4-C5-C6-C7 120°; C5-C6-C7-O8 132°; C6-C7-O9-H18 -180°	1.1
3	C4-C5-C6-C7 113°; C5-C6-C7-O8 135°; C6-C7-O9-H18 -179°	1.1
4	C4-C5-C6-C7 30°; C5-C6-C7-O8 113°; C6-C7-O9-H18 180°	4.6
5	C4-C5-C6-C7 111°; C5-C6-C7-O8 -141°; C6-C7-O9-H18 -4°	7.7

18
Cc1ccc(CC(=O)O)o1 conformer 1, 0.0 kJ/mol
C 2.8925 0.4565 0.7189
C 1.5913 -0.2459 0.6341
C 1.2134 -1.5390 0.7858
C -0.2048 -1.5759 0.5772
C -0.5810 -0.3027 0.3133
C -1.8793 0.3283 -0.0082
C -1.9979 0.7477 -1.4555
O -1.2412 0.4682 -2.3426
O -3.1102 1.4904 -1.6438
O 0.5018 0.5252 0.3486
H 3.1047 0.9908 -0.2062
H 3.6861 -0.2653 0.8925
H 2.8966 1.1785 1.5346
H 1.8646 -2.3637 1.0152
H -0.8533 -2.4334 0.6107
H -2.0610 1.2057 0.6133
H -2.6885 -0.3727 0.1962
H -3.1338 1.7074 -2.5839

18
Cc1ccc(CC(=O)O)o1 conformer 2, 1.1 kJ/mol
C 1.7729 0.1883 2.2941
C 0.6232 -0.2585 1.4739
C -0.5778 -0.8134 1.7689
C -1.2520 -1.0171 0.5193
C -0.4090 -0.5731 -0.4418
C -0.4914 -0.4889 -1.9206
C -0.3694 0.9220 -2.4486
O 0.3545 1.2626 -3.3449
O -1.1968 1.7721 -1.8109
O 0.7434 -0.1070 0.1218
H 2.6773 -0.3587 2.0300
H 1.5574 0.0155 3.3452
H 1.9680 1.2501 2.1481
H -0.9381 -1.0473 2.7549
H -2.2323 -1.4301 0.3596
H -1.4605 -0.8779 -2.2326
H 0.2873 -1.0765 -2.4017
H -1.0568 2.6378 -2.2147

18
Cc1ccc(CC(=O)O)o1 conformer 3, 1.1 kJ/mol
C 2.6029 -1.0278 0.8897
C 1.6124 -0.2729 0.0872
C 1.6249 0.2534 -1.1621
C 0.3539 0.8908 -1.3496
C -0.3360 0.7047 -0.2003
C -1.6967 1.0850 0.2505
C -2.6284 -0.0883 0.4550
O -3.3578 -0.2302 1.3991
O -2.5808 -0.9584 -0.5717
O 0.4170 -0.0042 0.6907
H 2.1987 -1.9879 1.2081
H 2.8883 -0.4705 1.7812
H 3.4935 -1.2062 0.2928
H 2.4397 0.1963 -1.8617
H -0.0008 1.4086 -2.2231
H -1.6698 1.6355 1.1881
H -2.1430 1.7259 -0.5101
H -3.2178 -1.6534 -0.3637

18
Cc1ccc(CC(=O)O)o1 conformer 4, 4.6 kJ/mol
C -2.2134 2.1219 -0.9948
C -1.0058 1.2934 -0.7739
C 0.2767 1.3736 -1.2026
C 0.9754 0.2624 -0.6229
C 0.0628 -0.4103 0.1181
C 0.0863 -1.6450 0.9552
C 1.4330 -1.8947 1.5782
O 1.6760 -1.8507 2.7535
O 2.3672 -2.1985 0.6524
O -1.1534 0.2045 0.0388
H -2.5932 2.5174 -0.0535
H -3.0085 1.5419 -1.4619
H -1.9655 2.9563 -1.6457
H 0.6793 2.1328 -1.8492
H 2.0090 -0.0043 -0.7465
H -0.6338 -1.5445 1.7620
H -0.1820 -2.5165 0.3543
H 3.1899 -2.3398 1.1383

O=C(O)n1ccnc1:

conformer	shape	relative energy (kJ/mol)
1	O1-C2-O3-H9 0°; O1-C2-N4-C5 0°	0.0
2	O1-C2-O3-H9 0°; O1-C2-N4-C5 180°	0.6
3	O1-C2-O3-H9 180°; O1-C2-N4-C5 180°	28.2
4	O1-C2-O3-H9 180°; O1-C2-N4-C5 0°	28.6

12
O=C(O)n1ccnc1 conformer 1, 0.0 kJ/mol
O 0.4152 -1.6356 1.7131
C 0.3679 -0.4839 1.3876
O 0.6359 0.5582 2.1870
N 0.0244 -0.0470 0.1149
C -0.3101 -0.8807 -0.9423
C -0.5597 -0.0501 -1.9857
N -0.3908 1.2778 -1.6144
C -0.0445 1.2471 -0.3630
H 0.8694 0.1837 3.0441
H -0.3297 -1.9467 -0.8207
H -0.8508 -0.3143 -2.9860
H 0.1728 2.0914 0.2655

12
O=C(O)n1ccnc1 conformer 2, 0.6 kJ/mol
O 1.3252 1.2831 -1.6625
C 1.1753 0.7908 -0.5803
O 2.0642 0.8395 0.4211
N 0.0414 0.0876 -0.1956
C -0.2362 -0.5228 1.0217
C -1.4767 -1.0539 0.8764
N -1.9831 -0.7954 -0.3905
C -1.0590 -0.1169 -1.0010
H 2.8159 1.3410 0.0848
H 0.4669 -0.5096 1.8313
H -2.0458 -1.6083 1.6004
H -1.0882 0.2649 -2.0058

12
O=C(O)n1ccnc1 conformer 3, 28.2 kJ/mol
O -2.0309 -1.5877 0.3501
C -1.5917 -0.4917 0.1905
O -2.3703 0.5954 0.1392
N -0.2131 -0.2481 0.0424
C 0.4854 0.9375 -0.1547
C 1.7947 0.5817 -0.2210
N 1.9398 -0.7864 -0.0717
C 0.7337 -1.2481 0.0825
H -1.8525 1.3942 0.0124
H 0.0174 1.9023 -0.2314
H 2.6445 1.2238 -0.3663
H 0.4431 -2.2729 0.2281

12
O=C(O)n1ccnc1 conformer 4, 28.6 kJ/mol
O -1.8261 1.0617 -1.3641
C -1.4331 0.7713 -0.2781
O -2.1279 1.0432 0.8334
N -0.2033 0.1160 -0.0746
C 0.6409 -0.2499 -1.1116
C 1.7043 -0.8528 -0.5205
N 1.5546 -0.8767 0.8573
C 0.4154 -0.2959 1.0879
H -1.6729 0.7418 1.6235
H 0.3795 -0.0379 -2.1304
H 2.5728 -1.2746 -0.9921
H -0.0042 -0.1462 2.0692

COC(=O)C(=O)/C=C/[C@@H](O)[S@@](C)=O:

conformer	shape	relative energy (kJ/mol)
1	C1-O2-C3-O4 -1°; O2-C3-C5-O6 -41°; C3-C5-C7-C8 0°; C7-C8-C9-O10 -3°; C8-C9-O10-H20 86°; hydrogen bond O10-H···O13 1.94 Å	0.0
2	C1-O2-C3-O4 0°; O2-C3-C5-O6 -1°; C3-C5-C7-C8 -178°; C7-C8-C9-O10 134°; C8-C9-O10-H20 86°; hydrogen bond O10-H···O13 1.94 Å	2.4
3	C1-O2-C3-O4 0°; O2-C3-C5-O6 -4°; C3-C5-C7-C8 179°; C7-C8-C9-O10 -10°; C8-C9-O10-H20 165°; hydrogen bond O10-H···O13 2.16 Å	2.5
4	C1-O2-C3-O4 0°; O2-C3-C5-O6 -1°; C3-C5-C7-C8 -177°; C7-C8-C9-O10 -7°; C8-C9-O10-H20 165°; hydrogen bond O10-H···O13 2.15 Å	2.5
5	C1-O2-C3-O4 1°; O2-C3-C5-O6 41°; C3-C5-C7-C8 5°; C7-C8-C9-O10 136°; C8-C9-O10-H20 84°; hydrogen bond O10-H···O13 1.96 Å	5.6

COC(=O)C(=O)/C=C/[C@@H](O)[S@](C)=O:

conformer	shape	relative energy (kJ/mol)
1	C1-O2-C3-O4 0°; O2-C3-C5-O6 -2°; C3-C5-C7-C8 -176°; C7-C8-C9-O10 -1°; C8-C9-O10-H20 159°; hydrogen bond O10-H···O13 2.00 Å	0.0
2	C1-O2-C3-O4 -1°; O2-C3-C5-O6 -41°; C3-C5-C7-C8 -11°; C7-C8-C9-O10 151°; C8-C9-O10-H20 155°; hydrogen bond O10-H···O13 1.98 Å	2.1
3	C1-O2-C3-O4 0°; O2-C3-C5-O6 2°; C3-C5-C7-C8 175°; C7-C8-C9-O10 152°; C8-C9-O10-H20 157°; hydrogen bond O10-H···O13 1.99 Å	2.3
4	C1-O2-C3-O4 -2°; O2-C3-C5-O6 -37°; C3-C5-C7-C8 -3°; C7-C8-C9-O10 -3°; C8-C9-O10-H20 161°; hydrogen bond O10-H···O13 2.02 Å	3.8
5	C1-O2-C3-O4 0°; O2-C3-C5-O6 172°; C3-C5-C7-C8 -175°; C7-C8-C9-O10 -3°; C8-C9-O10-H20 160°; hydrogen bond O10-H···O13 2.00 Å	6.2

COC(=O)C(=O)/C=C\[C@@H](O)[S@@](C)=O:

conformer	shape	relative energy (kJ/mol)
1	C1-O2-C3-O4 0°; O2-C3-C5-O6 -1°; C3-C5-C7-C8 -175°; C7-C8-C9-O10 171°; C8-C9-O10-H20 97°; hydrogen bond O10-H···O13 1.83 Å	0.0
2	C1-O2-C3-O4 0°; O2-C3-C5-O6 -11°; C3-C5-C7-C8 -164°; C7-C8-C9-O10 142°; C8-C9-O10-H20 157°; hydrogen bond O10-H···O13 2.02 Å	11.6
3	C1-O2-C3-O4 3°; O2-C3-C5-O6 -13°; C3-C5-C7-C8 -138°; C7-C8-C9-O10 -55°; C8-C9-O10-H20 39°; hydrogen bond O10-H···O6 1.77 Å	16.3